Isomers, calculated (isolated molecules, 298.15 K, machine-learned potential, ±0.8 kJ/mol)

C8H14OS:

isomer: enthalpy above the lowest of these (kJ/mol)
- CC(C)(C)/C=C\C(=O)CS: 22.6
- CC(C)(C)/C=C/C(=O)CS: 0.0

C4H10F2O2Si:

- O[C@H](CC(F)F)[C@@H](O)[SiH3]: 1.3
- O[C@@H]([SiH3])[C@@H](O)CC(F)F: 0.0